Calculated bond strengths (isolated molecules, 298.15 K, some bonds left out, ±0.5 kcal/mol):

**CN(C)c1nc(C=O)c[nH]1**

bond: radicals formed, bond dissociation enthalpy (kcal/mol)
C-N: [CH3] + C[N]c1nc(C=O)c[nH]1, 66.5
N-H: CN(C)C1=NC(C=O)=C[N]1 + [H], 77.1
C-H: CN(C)c1nc([C]=O)c[nH]1 + [H], 91.6
C-H: [CH2]N(C)c1nc(C=O)c[nH]1 + [H], 93.3
C-N: C[N]C + O=Cc1c[nH][c]n1, 103.2
C-C: CN(C)c1n[c]c[nH]1 + [CH]=O, 106.0
C-H: CN(C)c1nc(C=O)[c][nH]1 + [H], 121.3

**CC(C)c1ccc(CO)cc1C(C)(C)C**

C-C: [CH3] + C[CH]c1ccc(CO)cc1C(C)(C)C, 75.9
C-C: C[C](C)c1cc(CO)ccc1C(C)C + [CH3], 76.0
C-O: [CH2]c1ccc(C(C)C)c(C(C)(C)C)c1 + [OH], 81.1
C-H: CC(C)c1ccc([CH]O)cc1C(C)(C)C + [H], 83.3
C-C: CC(C)c1[c]cc(CO)cc1 + C[C](C)C, 91.9
C-C: C[CH]C + CC(C)(C)c1[c]ccc(CO)c1, 93.3
C-H: C[C](C)c1ccc(CO)cc1C(C)(C)C + [H], 93.9
C-C: CC(C)c1cc[c]cc1C(C)(C)C + [CH2]O, 99.2
C-H: [CH2]C(C)(C)c1cc(CO)ccc1C(C)C + [H], 99.4
C-H: [CH2]C(C)c1ccc(CO)cc1C(C)(C)C + [H], 101.3
O-H: CC(C)c1ccc(C[O])cc1C(C)(C)C + [H], 104.9
C-H: CC(C)c1ccc(CO)[c]c1C(C)(C)C + [H], 109.5
C-H: CC(C)c1[c]cc(CO)cc1C(C)(C)C + [H], 110.7
C-H: CC(C)c1c[c]c(CO)cc1C(C)(C)C + [H], 112.7

**COCC(C#N)SC**

C-S: COC[CH]C#N + C[S], 63.9
C-C: [CH2]OC + CS[CH]C#N, 69.6
C-S: COCC([S])C#N + [CH3], 76.6
C-H: COC[C](C#N)SC + [H], 83.6
C-O: [CH3] + CSC(C#N)C[O], 84.5
C-O: C[O] + [CH2]C(C#N)SC, 84.8
C-H: CO[CH]C(C#N)SC + [H], 94.2
C-H: [CH2]SC(C#N)COC + [H], 95.0
C-H: [CH2]OCC(C#N)SC + [H], 97.2
C-C: COC[CH]SC + [C]#N, 110.3

**CC(=O)Oc1cscc1S**

C-O: C[C]=O + [O]c1cscc1S, 69.5
S-H: CC(=O)Oc1cscc1[S] + [H], 79.5
C-S: CC(=O)Oc1[c]csc1 + [SH], 92.0
C-C: [CH3] + O=[C]Oc1cscc1S, 95.4
C-H: [CH2]C(=O)Oc1cscc1S + [H], 98.7
C-O: CC([O])=O + Sc1[c]csc1, 102.7
C-H: CC(=O)Oc1[c]scc1S + [H], 118.5
C-H: CC(=O)Oc1cs[c]c1S + [H], 118.7

**CC=Cc1cccc(C)c1**

C-H: [CH2]C=Cc1cccc(C)c1 + [H], 82.7
C-H: [CH2]c1cccc(C=CC)c1 + [H], 89.5
C-C: [CH3] + [CH]=Cc1cccc(C)c1, 101.4
C-C: CC=Cc1c[c]ccc1 + [CH3], 103.0
C-H: CC=[C]c1cccc(C)c1 + [H], 103.9
C-H: C[C]=Cc1cccc(C)c1 + [H], 107.7
C-H: CC=Cc1[c]c(C)ccc1 + [H], 111.8
C-H: CC=Cc1[c]ccc(C)c1 + [H], 112.2
C-H: CC=Cc1c[c]cc(C)c1 + [H], 112.3
C-H: CC=Cc1cc[c]c(C)c1 + [H], 112.8
C-C: [CH]=CC + Cc1c[c]ccc1, 116.3

**C[Si](C)(C)C1CC1C=CC1CC1**

C-H: C[Si](C)(C)C1C[C]1C=CC1CC1 + [H], 92.7
C-Si: [CH3] + C[Si](C)C1CC1C=CC1CC1, 93.3
C-H: C[Si](C)(C)C1CC1C=C[C]1CC1 + [H], 95.0
C-Si: C[Si](C)C + [CH]1CC1C=CC1CC1, 100.9
C-H: C[Si](C)(C)[C]1CC1C=CC1CC1 + [H], 101.0
C-H: [CH2][Si](C)(C)C1CC1C=CC1CC1 + [H], 101.6
C-H: C[Si](C)(C)C1CC1C=[C]C1CC1 + [H], 107.2
C-H: C[Si](C)(C)C1[CH]C1C=CC1CC1 + [H], 107.4
C-H: C[Si](C)(C)C1CC1[C]=CC1CC1 + [H], 108.2
C-H: C[Si](C)(C)C1CC1C=CC1[CH]C1 + [H], 109.5
C-C: C[Si](C)(C)C1[CH]C1 + [CH]=CC1CC1, 109.6
C-C: [CH]=CC1CC1[Si](C)(C)C + [CH]1CC1, 111.3

**O=CC1CCCC(CO)O1**

C-C: [CH]=O + OCC1CCC[CH]O1, 80.0
C-C: O=CC1CCC[CH]O1 + [CH2]O, 86.8
C-H: O=[C]C1CCCC(CO)O1 + [H], 90.3
C-H: O=CC1CCCC([CH]O)O1 + [H], 95.5
C-O: [CH2]C1CCCC(C=O)O1 + [OH], 96.2
C-H: O=CC1CCC[C](CO)O1 + [H], 96.6
C-H: O=CC1C[CH]CC(CO)O1 + [H], 99.4
C-H: O=CC1[CH]CCC(CO)O1 + [H], 100.5
C-H: O=CC1CC[CH]C(CO)O1 + [H], 100.7
O-H: [O]CC1CCCC(C=O)O1 + [H], 106.6